Computed bond strengths (isolated molecules, 298.15 K, some bonds left out, ±2 kJ/mol):

CNc1nnc(OC)o1:

| bond | radicals formed | bond dissociation enthalpy (kJ/mol) |
| --- | --- | --- |
| C-N | methyl radical, [CH3] + COc1nnc([NH])o1 | 291 |
| C-N | C[NH] + COc1nn[c]o1 | 473 |
| C-O | CNc1nn[c]o1 + methoxy radical, C[O] | 472 |
| C-O | CNc1nnc([O])o1 + methyl radical, [CH3] | 210 |
| C-H | [CH2]Nc1nnc(OC)o1 + hydrogen atom, [H] | 395 |
| N-H | C[N]c1nnc(OC)o1 + hydrogen atom, [H] | 360 |
| C-H | [CH2]Oc1nnc(NC)o1 + hydrogen atom, [H] | 420 |

C#CCOC(=S)CC#CC:

| bond | radicals formed | bond dissociation enthalpy (kJ/mol) |
| --- | --- | --- |
| C-C | [C]#C + [CH2]OC(=S)CC#CC | 506 |
| C-O | C#C[CH2] + CC#CCC([O])=S | 198 |
| C-O | C#CC[O] + CC#CC[C]=S | 402 |
| C-C | C#CCO[C]=S + [CH2]C#CC | 319 |
| C-C | C#CCOC([CH2])=S + [C]#CC | 466 |
| C-C | [C]#CCC(=S)OCC#C + methyl radical, [CH3] | 528 |
| C-H | [C]#CCOC(=S)CC#CC + hydrogen atom, [H] | 560 |
| C-H | C#C[CH]OC(=S)CC#CC + hydrogen atom, [H] | 368 |
| C-H | C#CCOC(=S)[CH]C#CC + hydrogen atom, [H] | 331 |
| C-H | C#CCOC(=S)CC#C[CH2] + hydrogen atom, [H] | 382 |

butane, CCCC:

| bond | radicals formed | bond dissociation enthalpy (kJ/mol) |
| --- | --- | --- |
| C-C | methyl radical, [CH3] + [CH2]CC | 374 |
| C-C | ethyl radical, [CH2]C + ethyl radical, [CH2]C | 368 |
| C-H | [CH2]CCC + hydrogen atom, [H] | 424 |
| C-H | C[CH]CC + hydrogen atom, [H] | 413 |

NNc1c[nH]nn1:

| bond | radicals formed | bond dissociation enthalpy (kJ/mol) |
| --- | --- | --- |
| N-N | amino radical, [NH2] + [NH]c1c[nH]nn1 | 221 |
| C-N | [NH]N + [c]1c[nH]nn1 | 376 |
| N-H | [NH]Nc1c[nH]nn1 + hydrogen atom, [H] | 335 |
| N-H | N[N]c1c[nH]nn1 + hydrogen atom, [H] | 305 |
| C-H | NNc1[c][nH]nn1 + hydrogen atom, [H] | 472 |

CCc1ccc(S)nn1:

| bond | radicals formed | bond dissociation enthalpy (kJ/mol) |
| --- | --- | --- |
| C-C | methyl radical, [CH3] + [CH2]c1ccc(S)nn1 | 330 |
| C-C | ethyl radical, [CH2]C + Sc1cc[c]nn1 | 423 |
| C-S | CCc1cc[c]nn1 + sulfanyl radical, [SH] | 360 |
| C-H | [CH2]Cc1ccc(S)nn1 + hydrogen atom, [H] | 426 |
| C-H | C[CH]c1ccc(S)nn1 + hydrogen atom, [H] | 367 |
| C-H | CCc1[c]cc(S)nn1 + hydrogen atom, [H] | 464 |
| C-H | CCc1c[c]c(S)nn1 + hydrogen atom, [H] | 465 |
| S-H | CCc1ccc([S])nn1 + hydrogen atom, [H] | 362 |

OC(CCl)Cc1ccccc1:

| bond | radicals formed | bond dissociation enthalpy (kJ/mol) |
| --- | --- | --- |
| C-O | hydroxyl radical, [OH] + ClC[CH]Cc1ccccc1 | 400 |
| C-C | O[CH]Cc1ccccc1 + [CH2]Cl | 363 |
| C-Cl | [CH2]C(O)Cc1ccccc1 + chlorine atom, [Cl] | 361 |
| C-C | O[CH]CCl + benzyl radical, [CH2]c1ccccc1 | 312 |
| C-C | [CH2]C(O)CCl + phenyl radical, [c]1ccccc1 | 436 |
| O-H | [O]C(CCl)Cc1ccccc1 + hydrogen atom, [H] | 451 |
| C-H | O[C](CCl)Cc1ccccc1 + hydrogen atom, [H] | 387 |
| C-H | OC([CH]Cl)Cc1ccccc1 + hydrogen atom, [H] | 415 |
| C-H | OC([CH]c1ccccc1)CCl + hydrogen atom, [H] | 375 |
| C-H | OC(CCl)Cc1[c]cccc1 + hydrogen atom, [H] | 471 |
| C-H | OC(CCl)Cc1c[c]ccc1 + hydrogen atom, [H] | 471 |
| C-H | OC(CCl)Cc1cc[c]cc1 + hydrogen atom, [H] | 473 |